# Geometry of NC(=O)CNC(=O)CS, C4H8N2O2S, computed (isolated molecules, Å, at the energy minimum)

17
NC(=O)CNC(=O)CS C4H8N2O2S
N 0.8436 2.3201 0.2665
C 1.8091 1.3854 0.1254
O 2.9195 1.4696 0.6146
C 1.3990 0.1851 -0.7255
N 0.3411 -0.6039 -0.1244
C -0.9517 -0.2620 -0.2381
O -1.3325 0.7437 -0.8273
C -1.9769 -1.1616 0.4304
S -1.4275 -2.7787 1.0264
H -0.0649 2.1780 -0.1478
H 1.0323 3.1155 0.8478
H 1.0538 0.5303 -1.6998
H 2.2777 -0.4391 -0.8473
H 0.5661 -1.4236 0.4152
H -2.8157 -1.2655 -0.2518
H -2.3437 -0.6319 1.3090
H -1.3291 -3.3613 -0.1734

Rotational constants (GHz): 2.715, 0.684, 0.599